A relaxed molecule: computed positions (Å); atoms in the order of the SMILES, hydrogens last

| atom | x (Å) | y (Å) | z (Å) |
| --- | --- | --- | --- |
| C1 | -1.165 | -2.732 | -1.520 |
| C2 | -0.303 | -2.293 | -0.377 |
| O3 | -0.317 | -2.750 | 0.734 |
| O4 | 0.524 | -1.288 | -0.767 |
| C5 | 1.362 | -0.762 | 0.242 |
| O6 | 0.666 | 0.186 | 1.016 |
| C7 | 0.577 | 1.441 | 0.499 |
| N8 | 1.136 | 1.768 | -0.582 |
| C9 | -0.262 | 2.273 | 1.438 |
| S10 | -0.557 | 3.966 | 0.900 |
| H11 | -1.816 | -3.533 | -1.195 |
| H12 | -0.535 | -3.065 | -2.342 |
| H13 | -1.749 | -1.887 | -1.876 |
| H14 | 1.655 | -1.545 | 0.931 |
| H15 | 2.193 | -0.299 | -0.275 |
| H16 | 0.961 | 2.752 | -0.763 |
| H17 | 0.252 | 2.342 | 2.396 |
| H18 | -1.201 | 1.758 | 1.623 |
| H19 | -1.418 | 3.669 | -0.080 |

Bonds of each atom but hydrogen, with their lengths:
C1: C2 1.497, H11 1.082, H12 1.088, H13 1.087
C2: C1 1.497, O3 1.201, O4 1.359
O3: C2 1.201
O4: C2 1.359, C5 1.413
C5: O4 1.413, O6 1.408, H14 1.083, H15 1.083
O6: C5 1.408, C7 1.360
C7: O6 1.360, N8 1.260, C9 1.509
N8: C7 1.260, H16 1.016
C9: C7 1.509, S10 1.801, H17 1.089, H18 1.087
S10: C9 1.801, H19 1.338

Double bonds: C2=O3, C7=N8

SMILES: CC(=O)OCOC(=N)CS